# Bond dissociation enthalpies, computed (gas phase, 298.15 K, ±3 kJ/mol)

## CC(=O)NCC(=O)c1cccc(C(C)C)c1

{"bond": "C-C", "radicals_formed": "[CH3] (methyl radical) + CC(C)c1cccc(C(=O)CN[C]=O)c1", "bond_dissociation_enthalpy_kj_per_mol": 372.7}
{"bond": "C-N", "radicals_formed": "C[C]=O (acetyl radical) + CC(C)c1cccc(C(=O)C[NH])c1", "bond_dissociation_enthalpy_kj_per_mol": 409.3}
{"bond": "C-N", "radicals_formed": "CC([NH])=O + [CH2]C(=O)c1cccc(C(C)C)c1", "bond_dissociation_enthalpy_kj_per_mol": 384.6}
{"bond": "C-C", "radicals_formed": "[CH2]NC(C)=O + CC(C)c1cccc([C]=O)c1", "bond_dissociation_enthalpy_kj_per_mol": 332.8}
{"bond": "C-C", "radicals_formed": "CC(=O)NC[C]=O + CC(C)c1c[c]ccc1", "bond_dissociation_enthalpy_kj_per_mol": 423.6}
{"bond": "C-C", "radicals_formed": "CC(=O)NCC(=O)c1c[c]ccc1 + C[CH]C (isopropyl radical)", "bond_dissociation_enthalpy_kj_per_mol": 424.1}
{"bond": "C-C", "radicals_formed": "C[CH]c1cccc(C(=O)CNC(C)=O)c1 + [CH3] (methyl radical)", "bond_dissociation_enthalpy_kj_per_mol": 321.2}
{"bond": "C-H", "radicals_formed": "[CH2]C(=O)NCC(=O)c1cccc(C(C)C)c1 + [H] (hydrogen atom)", "bond_dissociation_enthalpy_kj_per_mol": 412.0}
{"bond": "N-H", "radicals_formed": "CC(=O)[N]CC(=O)c1cccc(C(C)C)c1 + [H] (hydrogen atom)", "bond_dissociation_enthalpy_kj_per_mol": 459.7}
{"bond": "C-H", "radicals_formed": "CC(=O)N[CH]C(=O)c1cccc(C(C)C)c1 + [H] (hydrogen atom)", "bond_dissociation_enthalpy_kj_per_mol": 339.5}
{"bond": "C-H", "radicals_formed": "CC(=O)NCC(=O)c1[c]ccc(C(C)C)c1 + [H] (hydrogen atom)", "bond_dissociation_enthalpy_kj_per_mol": 470.5}
{"bond": "C-H", "radicals_formed": "CC(=O)NCC(=O)c1c[c]cc(C(C)C)c1 + [H] (hydrogen atom)", "bond_dissociation_enthalpy_kj_per_mol": 471.6}
{"bond": "C-H", "radicals_formed": "CC(=O)NCC(=O)c1cc[c]c(C(C)C)c1 + [H] (hydrogen atom)", "bond_dissociation_enthalpy_kj_per_mol": 469.5}
{"bond": "C-H", "radicals_formed": "C[C](C)c1cccc(C(=O)CNC(C)=O)c1 + [H] (hydrogen atom)", "bond_dissociation_enthalpy_kj_per_mol": 363.6}
{"bond": "C-H", "radicals_formed": "[CH2]C(C)c1cccc(C(=O)CNC(C)=O)c1 + [H] (hydrogen atom)", "bond_dissociation_enthalpy_kj_per_mol": 425.2}
{"bond": "C-H", "radicals_formed": "CC(=O)NCC(=O)c1[c]c(C(C)C)ccc1 + [H] (hydrogen atom)", "bond_dissociation_enthalpy_kj_per_mol": 465.9}

## CC(=O)NCC(=O)c1cccc(C(N)=O)c1

{"bond": "C-C", "radicals_formed": "[CH3] (methyl radical) + NC(=O)c1cccc(C(=O)CN[C]=O)c1", "bond_dissociation_enthalpy_kj_per_mol": 380.5}
{"bond": "C-N", "radicals_formed": "C[C]=O (acetyl radical) + [NH]CC(=O)c1cccc(C(N)=O)c1", "bond_dissociation_enthalpy_kj_per_mol": 415.0}
{"bond": "C-N", "radicals_formed": "CC([NH])=O + [CH2]C(=O)c1cccc(C(N)=O)c1", "bond_dissociation_enthalpy_kj_per_mol": 388.8}
{"bond": "C-C", "radicals_formed": "[CH2]NC(C)=O + NC(=O)c1cccc([C]=O)c1", "bond_dissociation_enthalpy_kj_per_mol": 339.9}
{"bond": "C-C", "radicals_formed": "CC(=O)NC[C]=O + NC(=O)c1c[c]ccc1", "bond_dissociation_enthalpy_kj_per_mol": 429.4}
{"bond": "C-C", "radicals_formed": "CC(=O)NCC(=O)c1c[c]ccc1 + N[C]=O", "bond_dissociation_enthalpy_kj_per_mol": 427.2}
{"bond": "C-N", "radicals_formed": "CC(=O)NCC(=O)c1cccc([C]=O)c1 + [NH2] (amino radical)", "bond_dissociation_enthalpy_kj_per_mol": 420.8}
{"bond": "C-H", "radicals_formed": "[CH2]C(=O)NCC(=O)c1cccc(C(N)=O)c1 + [H] (hydrogen atom)", "bond_dissociation_enthalpy_kj_per_mol": 412.9}
{"bond": "N-H", "radicals_formed": "CC(=O)[N]CC(=O)c1cccc(C(N)=O)c1 + [H] (hydrogen atom)", "bond_dissociation_enthalpy_kj_per_mol": 458.9}
{"bond": "C-H", "radicals_formed": "CC(=O)N[CH]C(=O)c1cccc(C(N)=O)c1 + [H] (hydrogen atom)", "bond_dissociation_enthalpy_kj_per_mol": 343.1}
{"bond": "C-H", "radicals_formed": "CC(=O)NCC(=O)c1[c]ccc(C(N)=O)c1 + [H] (hydrogen atom)", "bond_dissociation_enthalpy_kj_per_mol": 476.9}
{"bond": "C-H", "radicals_formed": "CC(=O)NCC(=O)c1c[c]cc(C(N)=O)c1 + [H] (hydrogen atom)", "bond_dissociation_enthalpy_kj_per_mol": 472.2}
{"bond": "C-H", "radicals_formed": "CC(=O)NCC(=O)c1cc[c]c(C(N)=O)c1 + [H] (hydrogen atom)", "bond_dissociation_enthalpy_kj_per_mol": 473.5}
{"bond": "N-H", "radicals_formed": "CC(=O)NCC(=O)c1cccc(C([NH])=O)c1 + [H] (hydrogen atom)", "bond_dissociation_enthalpy_kj_per_mol": 471.1}
{"bond": "C-H", "radicals_formed": "CC(=O)NCC(=O)c1[c]c(C(N)=O)ccc1 + [H] (hydrogen atom)", "bond_dissociation_enthalpy_kj_per_mol": 460.8}

## CC(=O)NCC(=O)c1cccc(C2CC2)c1

{"bond": "C-C", "radicals_formed": "[CH3] (methyl radical) + O=[C]NCC(=O)c1cccc(C2CC2)c1", "bond_dissociation_enthalpy_kj_per_mol": 373.5}
{"bond": "C-N", "radicals_formed": "C[C]=O (acetyl radical) + [NH]CC(=O)c1cccc(C2CC2)c1", "bond_dissociation_enthalpy_kj_per_mol": 409.0}
{"bond": "C-N", "radicals_formed": "CC([NH])=O + [CH2]C(=O)c1cccc(C2CC2)c1", "bond_dissociation_enthalpy_kj_per_mol": 384.6}
{"bond": "C-C", "radicals_formed": "[CH2]NC(C)=O + O=[C]c1cccc(C2CC2)c1", "bond_dissociation_enthalpy_kj_per_mol": 333.0}
{"bond": "C-C", "radicals_formed": "CC(=O)NC[C]=O + [c]1cccc(C2CC2)c1", "bond_dissociation_enthalpy_kj_per_mol": 424.3}
{"bond": "C-C", "radicals_formed": "CC(=O)NCC(=O)c1c[c]ccc1 + [CH]1CC1", "bond_dissociation_enthalpy_kj_per_mol": 474.2}
{"bond": "C-H", "radicals_formed": "[CH2]C(=O)NCC(=O)c1cccc(C2CC2)c1 + [H] (hydrogen atom)", "bond_dissociation_enthalpy_kj_per_mol": 411.9}
{"bond": "N-H", "radicals_formed": "CC(=O)[N]CC(=O)c1cccc(C2CC2)c1 + [H] (hydrogen atom)", "bond_dissociation_enthalpy_kj_per_mol": 457.6}
{"bond": "C-H", "radicals_formed": "CC(=O)N[CH]C(=O)c1cccc(C2CC2)c1 + [H] (hydrogen atom)", "bond_dissociation_enthalpy_kj_per_mol": 339.2}
{"bond": "C-H", "radicals_formed": "CC(=O)NCC(=O)c1[c]ccc(C2CC2)c1 + [H] (hydrogen atom)", "bond_dissociation_enthalpy_kj_per_mol": 471.4}
{"bond": "C-H", "radicals_formed": "CC(=O)NCC(=O)c1c[c]cc(C2CC2)c1 + [H] (hydrogen atom)", "bond_dissociation_enthalpy_kj_per_mol": 472.6}
{"bond": "C-H", "radicals_formed": "CC(=O)NCC(=O)c1cc[c]c(C2CC2)c1 + [H] (hydrogen atom)", "bond_dissociation_enthalpy_kj_per_mol": 470.4}
{"bond": "C-H", "radicals_formed": "CC(=O)NCC(=O)c1cccc([C]2CC2)c1 + [H] (hydrogen atom)", "bond_dissociation_enthalpy_kj_per_mol": 410.4}
{"bond": "C-H", "radicals_formed": "CC(=O)NCC(=O)c1cccc(C2[CH]C2)c1 + [H] (hydrogen atom)", "bond_dissociation_enthalpy_kj_per_mol": 453.3}
{"bond": "C-H", "radicals_formed": "CC(=O)NCC(=O)c1[c]c(C2CC2)ccc1 + [H] (hydrogen atom)", "bond_dissociation_enthalpy_kj_per_mol": 470.5}

## CC(=O)NCC(=O)c1cccc(C=O)c1

{"bond": "C-C", "radicals_formed": "[CH3] (methyl radical) + O=[C]NCC(=O)c1cccc(C=O)c1", "bond_dissociation_enthalpy_kj_per_mol": 374.2}
{"bond": "C-N", "radicals_formed": "C[C]=O (acetyl radical) + [NH]CC(=O)c1cccc(C=O)c1", "bond_dissociation_enthalpy_kj_per_mol": 409.1}
{"bond": "C-N", "radicals_formed": "CC([NH])=O + [CH2]C(=O)c1cccc(C=O)c1", "bond_dissociation_enthalpy_kj_per_mol": 381.3}
{"bond": "C-C", "radicals_formed": "[CH2]NC(C)=O + O=[C]c1cccc(C=O)c1", "bond_dissociation_enthalpy_kj_per_mol": 333.5}
{"bond": "C-C", "radicals_formed": "CC(=O)NC[C]=O + O=Cc1c[c]ccc1", "bond_dissociation_enthalpy_kj_per_mol": 420.3}
{"bond": "C-C", "radicals_formed": "CC(=O)NCC(=O)c1c[c]ccc1 + [CH]=O (formyl radical)", "bond_dissociation_enthalpy_kj_per_mol": 412.2}
{"bond": "C-H", "radicals_formed": "[CH2]C(=O)NCC(=O)c1cccc(C=O)c1 + [H] (hydrogen atom)", "bond_dissociation_enthalpy_kj_per_mol": 412.1}
{"bond": "N-H", "radicals_formed": "CC(=O)[N]CC(=O)c1cccc(C=O)c1 + [H] (hydrogen atom)", "bond_dissociation_enthalpy_kj_per_mol": 460.8}
{"bond": "C-H", "radicals_formed": "CC(=O)N[CH]C(=O)c1cccc(C=O)c1 + [H] (hydrogen atom)", "bond_dissociation_enthalpy_kj_per_mol": 337.1}
{"bond": "C-H", "radicals_formed": "CC(=O)NCC(=O)c1[c]ccc(C=O)c1 + [H] (hydrogen atom)", "bond_dissociation_enthalpy_kj_per_mol": 470.4}
{"bond": "C-H", "radicals_formed": "CC(=O)NCC(=O)c1c[c]cc(C=O)c1 + [H] (hydrogen atom)", "bond_dissociation_enthalpy_kj_per_mol": 474.2}
{"bond": "C-H", "radicals_formed": "CC(=O)NCC(=O)c1cc[c]c(C=O)c1 + [H] (hydrogen atom)", "bond_dissociation_enthalpy_kj_per_mol": 478.5}
{"bond": "C-H", "radicals_formed": "CC(=O)NCC(=O)c1cccc([C]=O)c1 + [H] (hydrogen atom)", "bond_dissociation_enthalpy_kj_per_mol": 382.4}
{"bond": "C-H", "radicals_formed": "CC(=O)NCC(=O)c1[c]c(C=O)ccc1 + [H] (hydrogen atom)", "bond_dissociation_enthalpy_kj_per_mol": 472.9}

## CC(=O)NCC(=O)c1cccc(CN)c1

{"bond": "C-C", "radicals_formed": "[CH3] (methyl radical) + NCc1cccc(C(=O)CN[C]=O)c1", "bond_dissociation_enthalpy_kj_per_mol": 372.2}
{"bond": "C-N", "radicals_formed": "C[C]=O (acetyl radical) + [NH]CC(=O)c1cccc(CN)c1", "bond_dissociation_enthalpy_kj_per_mol": 408.6}
{"bond": "C-N", "radicals_formed": "CC([NH])=O + [CH2]C(=O)c1cccc(CN)c1", "bond_dissociation_enthalpy_kj_per_mol": 384.8}
{"bond": "C-C", "radicals_formed": "[CH2]NC(C)=O + NCc1cccc([C]=O)c1", "bond_dissociation_enthalpy_kj_per_mol": 332.6}
{"bond": "C-C", "radicals_formed": "CC(=O)NC[C]=O + NCc1c[c]ccc1", "bond_dissociation_enthalpy_kj_per_mol": 424.1}
{"bond": "C-C", "radicals_formed": "CC(=O)NCC(=O)c1c[c]ccc1 + [CH2]N", "bond_dissociation_enthalpy_kj_per_mol": 400.9}
{"bond": "C-N", "radicals_formed": "[CH2]c1cccc(C(=O)CNC(C)=O)c1 + [NH2] (amino radical)", "bond_dissociation_enthalpy_kj_per_mol": 308.2}
{"bond": "C-H", "radicals_formed": "[CH2]C(=O)NCC(=O)c1cccc(CN)c1 + [H] (hydrogen atom)", "bond_dissociation_enthalpy_kj_per_mol": 411.8}
{"bond": "N-H", "radicals_formed": "CC(=O)[N]CC(=O)c1cccc(CN)c1 + [H] (hydrogen atom)", "bond_dissociation_enthalpy_kj_per_mol": 456.2}
{"bond": "C-H", "radicals_formed": "CC(=O)N[CH]C(=O)c1cccc(CN)c1 + [H] (hydrogen atom)", "bond_dissociation_enthalpy_kj_per_mol": 339.5}
{"bond": "C-H", "radicals_formed": "CC(=O)NCC(=O)c1[c]ccc(CN)c1 + [H] (hydrogen atom)", "bond_dissociation_enthalpy_kj_per_mol": 470.0}
{"bond": "C-H", "radicals_formed": "CC(=O)NCC(=O)c1c[c]cc(CN)c1 + [H] (hydrogen atom)", "bond_dissociation_enthalpy_kj_per_mol": 471.9}
{"bond": "C-H", "radicals_formed": "CC(=O)NCC(=O)c1cc[c]c(CN)c1 + [H] (hydrogen atom)", "bond_dissociation_enthalpy_kj_per_mol": 471.4}
{"bond": "C-H", "radicals_formed": "CC(=O)NCC(=O)c1cccc([CH]N)c1 + [H] (hydrogen atom)", "bond_dissociation_enthalpy_kj_per_mol": 334.7}
{"bond": "N-H", "radicals_formed": "CC(=O)NCC(=O)c1cccc(C[NH])c1 + [H] (hydrogen atom)", "bond_dissociation_enthalpy_kj_per_mol": 419.0}
{"bond": "C-H", "radicals_formed": "CC(=O)NCC(=O)c1[c]c(CN)ccc1 + [H] (hydrogen atom)", "bond_dissociation_enthalpy_kj_per_mol": 473.4}

## CC(=O)NCC(=O)c1cccc(CO)c1

{"bond": "C-C", "radicals_formed": "[CH3] (methyl radical) + O=[C]NCC(=O)c1cccc(CO)c1", "bond_dissociation_enthalpy_kj_per_mol": 372.7}
{"bond": "C-N", "radicals_formed": "C[C]=O (acetyl radical) + [NH]CC(=O)c1cccc(CO)c1", "bond_dissociation_enthalpy_kj_per_mol": 408.5}
{"bond": "C-N", "radicals_formed": "CC([NH])=O + [CH2]C(=O)c1cccc(CO)c1", "bond_dissociation_enthalpy_kj_per_mol": 383.4}
{"bond": "C-C", "radicals_formed": "[CH2]NC(C)=O + O=[C]c1cccc(CO)c1", "bond_dissociation_enthalpy_kj_per_mol": 332.3}
{"bond": "C-C", "radicals_formed": "CC(=O)NC[C]=O + OCc1c[c]ccc1", "bond_dissociation_enthalpy_kj_per_mol": 421.9}
{"bond": "C-C", "radicals_formed": "CC(=O)NCC(=O)c1c[c]ccc1 + [CH2]O", "bond_dissociation_enthalpy_kj_per_mol": 415.3}
{"bond": "C-O", "radicals_formed": "[CH2]c1cccc(C(=O)CNC(C)=O)c1 + [OH] (hydroxyl radical)", "bond_dissociation_enthalpy_kj_per_mol": 340.4}
{"bond": "C-H", "radicals_formed": "[CH2]C(=O)NCC(=O)c1cccc(CO)c1 + [H] (hydrogen atom)", "bond_dissociation_enthalpy_kj_per_mol": 411.4}
{"bond": "N-H", "radicals_formed": "CC(=O)[N]CC(=O)c1cccc(CO)c1 + [H] (hydrogen atom)", "bond_dissociation_enthalpy_kj_per_mol": 461.9}
{"bond": "C-H", "radicals_formed": "CC(=O)N[CH]C(=O)c1cccc(CO)c1 + [H] (hydrogen atom)", "bond_dissociation_enthalpy_kj_per_mol": 338.1}
{"bond": "C-H", "radicals_formed": "CC(=O)NCC(=O)c1[c]ccc(CO)c1 + [H] (hydrogen atom)", "bond_dissociation_enthalpy_kj_per_mol": 470.0}
{"bond": "C-H", "radicals_formed": "CC(=O)NCC(=O)c1c[c]cc(CO)c1 + [H] (hydrogen atom)", "bond_dissociation_enthalpy_kj_per_mol": 472.3}
{"bond": "C-H", "radicals_formed": "CC(=O)NCC(=O)c1cc[c]c(CO)c1 + [H] (hydrogen atom)", "bond_dissociation_enthalpy_kj_per_mol": 475.2}
{"bond": "C-H", "radicals_formed": "CC(=O)NCC(=O)c1cccc([CH]O)c1 + [H] (hydrogen atom)", "bond_dissociation_enthalpy_kj_per_mol": 356.2}
{"bond": "O-H", "radicals_formed": "CC(=O)NCC(=O)c1cccc(C[O])c1 + [H] (hydrogen atom)", "bond_dissociation_enthalpy_kj_per_mol": 439.6}
{"bond": "C-H", "radicals_formed": "CC(=O)NCC(=O)c1[c]c(CO)ccc1 + [H] (hydrogen atom)", "bond_dissociation_enthalpy_kj_per_mol": 469.3}

## CC(=O)NCC(=O)c1cccc(Cl)c1

{"bond": "C-C", "radicals_formed": "[CH3] (methyl radical) + O=[C]NCC(=O)c1cccc(Cl)c1", "bond_dissociation_enthalpy_kj_per_mol": 374.0}
{"bond": "C-N", "radicals_formed": "C[C]=O (acetyl radical) + [NH]CC(=O)c1cccc(Cl)c1", "bond_dissociation_enthalpy_kj_per_mol": 409.2}
{"bond": "C-N", "radicals_formed": "CC([NH])=O + [CH2]C(=O)c1cccc(Cl)c1", "bond_dissociation_enthalpy_kj_per_mol": 382.9}
{"bond": "C-C", "radicals_formed": "[CH2]NC(C)=O + O=[C]c1cccc(Cl)c1", "bond_dissociation_enthalpy_kj_per_mol": 333.3}
{"bond": "C-C", "radicals_formed": "CC(=O)NC[C]=O + Clc1c[c]ccc1", "bond_dissociation_enthalpy_kj_per_mol": 420.1}
{"bond": "C-Cl", "radicals_formed": "CC(=O)NCC(=O)c1c[c]ccc1 + [Cl] (chlorine atom)", "bond_dissociation_enthalpy_kj_per_mol": 403.3}
{"bond": "C-H", "radicals_formed": "[CH2]C(=O)NCC(=O)c1cccc(Cl)c1 + [H] (hydrogen atom)", "bond_dissociation_enthalpy_kj_per_mol": 412.0}
{"bond": "N-H", "radicals_formed": "CC(=O)[N]CC(=O)c1cccc(Cl)c1 + [H] (hydrogen atom)", "bond_dissociation_enthalpy_kj_per_mol": 466.0}
{"bond": "C-H", "radicals_formed": "CC(=O)N[CH]C(=O)c1cccc(Cl)c1 + [H] (hydrogen atom)", "bond_dissociation_enthalpy_kj_per_mol": 337.1}
{"bond": "C-H", "radicals_formed": "CC(=O)NCC(=O)c1[c]ccc(Cl)c1 + [H] (hydrogen atom)", "bond_dissociation_enthalpy_kj_per_mol": 472.8}
{"bond": "C-H", "radicals_formed": "CC(=O)NCC(=O)c1c[c]cc(Cl)c1 + [H] (hydrogen atom)", "bond_dissociation_enthalpy_kj_per_mol": 473.9}
{"bond": "C-H", "radicals_formed": "CC(=O)NCC(=O)c1cc[c]c(Cl)c1 + [H] (hydrogen atom)", "bond_dissociation_enthalpy_kj_per_mol": 480.0}
{"bond": "C-H", "radicals_formed": "CC(=O)NCC(=O)c1[c]c(Cl)ccc1 + [H] (hydrogen atom)", "bond_dissociation_enthalpy_kj_per_mol": 477.6}

## CC(=O)NCC(=O)c1cccc(F)c1

{"bond": "C-C", "radicals_formed": "[CH3] (methyl radical) + O=[C]NCC(=O)c1cccc(F)c1", "bond_dissociation_enthalpy_kj_per_mol": 373.9}
{"bond": "C-N", "radicals_formed": "C[C]=O (acetyl radical) + [NH]CC(=O)c1cccc(F)c1", "bond_dissociation_enthalpy_kj_per_mol": 409.1}
{"bond": "C-N", "radicals_formed": "CC([NH])=O + [CH2]C(=O)c1cccc(F)c1", "bond_dissociation_enthalpy_kj_per_mol": 383.1}
{"bond": "C-C", "radicals_formed": "[CH2]NC(C)=O + O=[C]c1cccc(F)c1", "bond_dissociation_enthalpy_kj_per_mol": 333.6}
{"bond": "C-C", "radicals_formed": "CC(=O)NC[C]=O + Fc1c[c]ccc1", "bond_dissociation_enthalpy_kj_per_mol": 420.9}
{"bond": "C-F", "radicals_formed": "CC(=O)NCC(=O)c1c[c]ccc1 + [F] (fluorine atom)", "bond_dissociation_enthalpy_kj_per_mol": 527.9}
{"bond": "C-H", "radicals_formed": "[CH2]C(=O)NCC(=O)c1cccc(F)c1 + [H] (hydrogen atom)", "bond_dissociation_enthalpy_kj_per_mol": 412.1}
{"bond": "N-H", "radicals_formed": "CC(=O)[N]CC(=O)c1cccc(F)c1 + [H] (hydrogen atom)", "bond_dissociation_enthalpy_kj_per_mol": 461.9}
{"bond": "C-H", "radicals_formed": "CC(=O)N[CH]C(=O)c1cccc(F)c1 + [H] (hydrogen atom)", "bond_dissociation_enthalpy_kj_per_mol": 337.7}
{"bond": "C-H", "radicals_formed": "CC(=O)NCC(=O)c1[c]ccc(F)c1 + [H] (hydrogen atom)", "bond_dissociation_enthalpy_kj_per_mol": 474.0}
{"bond": "C-H", "radicals_formed": "CC(=O)NCC(=O)c1c[c]cc(F)c1 + [H] (hydrogen atom)", "bond_dissociation_enthalpy_kj_per_mol": 474.9}
{"bond": "C-H", "radicals_formed": "CC(=O)NCC(=O)c1cc[c]c(F)c1 + [H] (hydrogen atom)", "bond_dissociation_enthalpy_kj_per_mol": 483.1}
{"bond": "C-H", "radicals_formed": "CC(=O)NCC(=O)c1[c]c(F)ccc1 + [H] (hydrogen atom)", "bond_dissociation_enthalpy_kj_per_mol": 481.9}